Distorted molecules, calculated positions (Å), displacements from the relaxed shape (Å), forces (eV/Å, ±0.009) and work on the way back, half of force times distance (eV). Atoms in the order of the SMILES, hydrogens last

**COC/C=C\[C@H](C=O)SC**

atom,x (Å),y (Å),z (Å),dx (Å),dy (Å),dz (Å),Fx (eV/Å),Fy (eV/Å),Fz (eV/Å),work (eV)
C1,-0.673,-2.231,-3.136,-0.054,0.017,-0.030,2.886,-0.888,1.178,0.103
O2,-0.438,-2.342,-1.723,-0.042,-0.003,-0.004,0.234,-0.752,-0.994,0.002
C3,-0.386,-1.111,-1.109,0.054,-0.043,-0.002,-2.798,2.461,-2.259,0.126
C4,-0.241,-1.267,0.305,0.021,-0.015,-0.057,-1.050,-1.274,2.805,0.081
C5,0.395,-0.423,1.124,-0.001,0.001,-0.051,-0.405,-1.196,0.701,0.018
C6,1.117,0.741,0.721,0.002,-0.068,-0.010,0.755,3.427,-0.024,0.116
C7,1.988,1.464,1.792,-0.004,0.041,-0.002,-1.228,-2.643,-0.019,0.052
O8,1.895,1.249,2.974,0.036,0.026,-0.003,-0.489,0.062,0.404,0.009
S9,0.001,2.242,0.233,-0.022,0.048,0.000,0.486,-0.642,0.058,0.021
C10,-1.067,2.350,1.687,-0.056,0.040,-0.016,5.530,-6.123,1.917,0.293
H11,-0.623,-3.251,-3.520,-0.039,0.006,-0.014,-0.004,0.338,-0.104,-0.002
H12,-1.574,-1.782,-3.335,0.023,0.025,-0.015,-2.420,0.960,-0.357,0.013
H13,0.116,-1.586,-3.559,-0.035,0.055,0.034,-0.147,-0.422,-0.135,0.011
H14,-1.467,-0.564,-1.367,-0.058,0.026,-0.058,2.290,-0.861,0.809,0.101
H15,0.357,-0.387,-1.530,0.027,0.026,0.001,-0.234,-0.724,0.019,0.013
H16,-0.836,-2.114,0.794,-0.094,0.017,0.020,1.067,1.128,-0.898,0.050
H17,0.443,-0.600,2.186,0.012,0.025,-0.051,-0.326,-0.198,0.222,0.010
H18,1.711,0.612,-0.173,-0.003,-0.025,-0.007,0.155,0.058,-0.341,0.000
H19,2.762,2.078,1.453,0.029,-0.068,0.039,1.084,1.415,-1.060,0.053
H20,-1.582,1.402,1.817,0.016,-0.002,-0.011,-0.388,0.236,-0.089,0.003
H21,-0.457,2.513,2.615,-0.047,0.022,0.024,-0.282,-0.278,-0.807,0.006
H22,-1.602,3.119,1.608,0.073,-0.036,0.071,-4.719,5.916,-1.026,0.315

Sum of the work: 1.393 eV. Energy above the relaxed shape: 1.353 eV

**O=C(O)[C@H]1CO[C@H](OP(=O)(O)O)C1**

atom,x (Å),y (Å),z (Å),dx (Å),dy (Å),dz (Å),Fx (eV/Å),Fy (eV/Å),Fz (eV/Å),work (eV)
O1,-0.989,3.750,-0.207,-0.066,0.165,-0.162,2.413,-6.109,6.190,1.085
C2,-0.595,2.759,0.762,0.000,0.000,0.000,-2.011,5.207,-4.380,0.000
O3,-0.616,2.982,2.092,0.000,0.000,0.000,-0.137,0.222,-1.454,0.000
C4,-0.141,1.359,0.462,0.000,0.000,0.000,-0.184,0.501,-0.362,0.000
C5,-1.189,0.321,0.902,0.000,0.000,0.000,-0.135,-0.042,0.017,0.000
O6,-1.170,-0.710,-0.101,0.000,0.000,0.000,0.008,0.053,0.047,0.000
C7,-0.164,-0.431,-1.048,0.000,0.000,0.000,0.031,-0.008,-0.038,0.000
O8,1.068,-1.028,-0.639,0.000,0.000,0.000,-0.004,0.001,0.021,0.000
P9,1.122,-2.623,-0.654,0.000,0.000,0.000,0.031,-0.014,0.011,0.000
O10,0.773,-3.208,-1.939,0.000,0.000,0.000,-0.011,-0.003,-0.016,0.000
O11,0.265,-3.050,0.594,0.000,0.000,0.000,-0.020,0.027,0.002,0.000
O12,2.575,-2.914,-0.136,0.000,0.000,0.000,0.005,-0.004,-0.021,0.000
C13,0.017,1.066,-1.022,0.000,0.000,0.000,-0.002,-0.057,-0.108,0.000
H14,-0.931,3.887,2.217,0.000,0.000,0.000,-0.044,0.120,-0.005,0.000
H15,0.791,1.177,0.995,0.000,0.000,0.000,0.003,0.078,0.022,0.000
H16,-2.195,0.740,0.923,0.000,0.000,0.000,0.031,0.005,-0.004,0.000
H17,-0.959,-0.109,1.874,0.000,0.000,0.000,0.019,-0.001,-0.002,0.000
H18,-0.471,-0.866,-1.996,0.000,0.000,0.000,-0.007,0.013,0.006,0.000
H19,-0.559,-2.540,0.608,0.000,0.000,0.000,0.007,-0.024,0.004,0.000
H20,3.105,-3.309,-0.834,0.000,0.000,0.000,-0.009,0.008,0.018,0.000
H21,-0.781,1.545,-1.588,0.000,0.000,0.000,0.016,0.018,0.036,0.000
H22,0.977,1.368,-1.428,0.000,0.000,0.000,-0.001,0.012,0.014,0.000

Sum of the work: 1.085 eV. Energy above the relaxed shape: 1.419 eV

**CC(=O)N/C=C/C=C\C=C/c1ccc(Cl)cc1**

atom,x (Å),y (Å),z (Å),dx (Å),dy (Å),dz (Å),Fx (eV/Å),Fy (eV/Å),Fz (eV/Å),work (eV)
C1,-1.082,4.121,5.323,-0.011,0.046,-0.017,0.119,-0.822,0.180,0.021
C2,-0.077,3.790,4.262,0.012,0.063,0.010,-6.450,-4.940,-0.957,0.199
O3,0.956,4.249,4.130,-0.032,-0.021,-0.002,5.333,2.662,-0.577,0.113
N4,-0.540,2.654,3.367,-0.046,-0.058,-0.049,3.992,4.314,2.021,0.266
C5,0.324,2.243,2.397,0.017,0.023,0.001,-1.504,-2.165,-1.185,0.038
C6,-0.076,1.204,1.519,-0.016,-0.022,-0.051,-0.762,3.907,4.631,0.155
C7,0.798,0.848,0.581,-0.020,0.104,0.051,3.017,-3.367,-5.390,0.343
C8,0.575,-0.203,-0.331,0.013,0.058,0.009,-0.079,-0.273,-0.256,0.010
C9,-0.673,-1.045,-0.349,-0.040,0.034,-0.014,1.196,-0.066,0.001,0.025
C10,-1.026,-2.037,-1.220,-0.058,-0.014,0.019,4.508,2.823,-2.286,0.172
C11,-0.303,-2.385,-2.546,-0.044,-0.016,-0.069,0.244,1.073,1.747,0.074
C12,0.374,-1.371,-3.335,0.031,0.040,-0.034,-1.591,-2.284,0.340,0.076
C13,0.917,-1.736,-4.535,-0.082,0.043,-0.067,1.975,-2.419,0.099,0.136
C14,1.176,-3.144,-4.864,0.124,-0.025,-0.039,-3.017,1.709,2.318,0.254
Cl15,1.871,-3.529,-6.344,0.002,0.054,-0.065,0.602,-0.364,-0.762,-0.016
C16,0.519,-4.110,-4.057,0.075,-0.019,-0.015,0.230,0.105,-0.383,-0.011
C17,-0.209,-3.742,-2.888,0.004,-0.035,-0.007,0.186,0.716,-0.959,0.009
H18,-0.931,5.119,5.609,-0.004,0.005,-0.011,0.005,1.324,0.407,-0.001
H19,-2.117,3.905,5.159,-0.015,-0.008,0.123,-0.554,0.176,-0.959,0.056
H20,-0.916,3.500,6.182,-0.051,0.047,-0.029,0.727,-0.311,0.574,0.034
H21,-1.410,2.333,3.572,-0.009,0.029,0.013,-2.650,-1.418,0.065,0.008
H22,1.304,2.755,2.423,0.039,0.041,0.094,-0.777,-0.468,-0.303,0.039
H23,-1.056,0.756,1.681,-0.017,-0.021,-0.004,0.330,0.083,-0.250,0.003
H24,1.789,1.354,0.417,0.014,0.106,-0.034,-1.201,-0.341,0.658,0.038
H25,1.389,-0.509,-1.063,0.064,-0.010,0.004,-1.162,0.647,1.045,0.038
H26,-1.301,-0.980,0.537,0.001,-0.015,0.028,-0.002,0.135,-0.143,0.003
H27,-1.812,-2.607,-1.019,0.034,0.015,0.009,-3.261,-2.285,0.901,0.069
H28,0.344,-0.341,-3.088,0.072,0.023,-0.046,-0.229,0.642,0.390,0.010
H29,1.453,-1.005,-5.083,-0.003,0.029,0.020,0.149,0.584,-0.778,0.000
H30,0.539,-5.149,-4.402,0.054,-0.021,-0.061,0.103,0.356,0.339,0.011
H31,-0.761,-4.471,-2.273,-0.070,-0.010,-0.004,0.522,0.268,-0.525,0.019

Sum of the work: 2.191 eV. Energy above the relaxed shape: 2.214 eV

**COP(=O)(OC)c1ccc(CO)cc1**

atom,x (Å),y (Å),z (Å),dx (Å),dy (Å),dz (Å),Fx (eV/Å),Fy (eV/Å),Fz (eV/Å),work (eV)
C1,-2.078,2.477,-1.186,0.041,0.069,-0.025,-1.531,-1.541,0.570,0.092
O2,-0.658,2.293,-1.322,0.041,0.009,-0.020,-0.907,0.427,1.069,0.027
P3,0.107,1.993,0.070,-0.037,0.036,0.063,1.198,-0.384,-2.452,0.106
O4,-0.318,2.787,1.214,-0.069,0.049,0.035,0.031,-0.135,0.125,0.002
O5,1.573,2.183,-0.551,-0.036,0.028,-0.016,-0.715,-1.557,1.216,0.019
C6,2.027,3.447,-0.809,-0.033,-0.049,-0.024,2.560,2.441,0.100,0.103
C7,0.120,0.224,0.230,0.071,0.030,-0.010,-1.838,-2.537,1.599,0.111
C8,0.292,-0.747,-0.836,-0.043,-0.052,-0.035,1.051,1.327,1.794,0.088
C9,0.304,-2.127,-0.589,0.068,-0.065,0.005,-2.713,3.880,4.041,0.208
C10,-0.243,-2.560,0.672,-0.091,0.002,0.019,2.858,-1.603,-2.168,0.152
C11,-0.286,-4.076,0.947,-0.013,-0.027,0.084,1.753,0.641,-3.696,0.175
O12,0.851,-4.848,0.214,0.059,-0.069,-0.064,-2.874,1.364,1.373,0.176
C13,-0.466,-1.651,1.645,-0.032,0.022,-0.040,-1.365,-0.833,3.638,0.060
C14,-0.348,-0.286,1.527,-0.009,0.014,0.044,2.319,-2.182,-6.835,0.176
H15,-2.499,2.784,-2.155,-0.002,0.047,-0.032,0.425,0.150,0.548,0.006
H16,-2.571,1.475,-0.931,-0.014,0.033,-0.023,0.727,1.045,-0.479,-0.018
H17,-2.400,3.119,-0.329,-0.042,-0.015,0.060,0.737,-0.028,-0.947,0.044
H18,3.159,3.421,-1.052,0.040,-0.005,-0.046,-1.793,-0.183,0.633,0.050
H19,1.568,3.856,-1.698,0.041,-0.058,-0.062,-0.372,0.234,-0.094,0.011
H20,1.876,4.132,0.079,-0.025,0.019,-0.017,0.145,-0.641,-1.040,-0.001
H21,0.618,-0.322,-1.766,-0.017,-0.009,0.001,-0.008,-0.212,-0.513,-0.001
H22,0.434,-2.719,-1.364,-0.033,0.036,0.027,0.870,-3.097,-3.231,0.114
H23,-1.115,-4.398,0.383,0.061,0.023,0.004,-1.137,-0.850,-0.292,0.045
H24,-0.378,-4.328,1.950,-0.018,-0.067,0.018,0.155,-0.468,1.725,-0.030
H25,1.609,-4.525,0.664,-0.002,-0.057,-0.003,1.268,0.250,0.416,0.009
H26,-0.789,-2.126,2.638,-0.065,-0.071,-0.018,0.370,1.075,-1.293,0.039
H27,-0.571,0.399,2.173,-0.021,0.002,-0.110,-1.213,3.416,4.193,0.214

Sum of the work: 1.979 eV. Energy above the relaxed shape: 1.990 eV